Bond lengths and angles, calculated (isolated molecules, atoms numbered as in the SMILES, hydrogens last):

**O=C(CCO)Nc1cccc(F)c1**

bond,length (Å)
O1=C2,1.220
C2-C3,1.517
C3-C4,1.519
C4-O5,1.411
C2-N6,1.366
N6-C7,1.405
C7:C8,1.398
C8:C9,1.386
C9:C10,1.391
C10:C11,1.381
C11-F12,1.342
C11:C13,1.384
C13:C7,1.394

angle,value (degrees)
O1-C2-C3,122.4
O1-C2-N6,123.7
C3-C2-N6,114.0
C2-C3-C4,111.2
C3-C4-O5,111.9
C2-N6-C7,128.9
N6-C7-C8,117.0
N6-C7-C13,122.9
C8-C7-C13,120.1
C7-C8-C9,120.3
C8-C9-C10,120.7
C9-C10-C11,117.5
C10-C11-F12,118.6
C10-C11-C13,123.8

**O=C(CCO)Nc1cccc([N+](=O)[O-])c1**

bond,length (Å)
O1=C2,1.216
C2-C3,1.519
C3-C4,1.516
C4-O5,1.429
C2-N6,1.368
N6-C7,1.399
C7:C8,1.398
C8:C9,1.391
C9:C10,1.388
C10:C11,1.386
C11-N12,1.469
N12=O13,1.221
N12-O14,1.223
C11:C15,1.382
C15:C7,1.396

angle,value (degrees)
O1-C2-C3,121.5
O1-C2-N6,124.4
C3-C2-N6,114.1
C2-C3-C4,115.9
C3-C4-O5,108.4
C2-N6-C7,128.2
N6-C7-C8,123.9
N6-C7-C15,116.6
C8-C7-C15,119.5
C7-C8-C9,119.6
C8-C9-C10,121.7
C9-C10-C11,117.4
C10-C11-N12,119.0
C10-C11-C15,122.9

**O=C(CCO)Nc1ccccc1**

bond,length (Å)
O1=C2,1.222
C2-C3,1.516
C3-C4,1.521
C4-O5,1.409
C2-N6,1.363
N6-C7,1.408
C7:C8,1.394
C8:C9,1.392
C9:C10,1.389
C10:C11,1.391
C11:C12,1.386
C12:C7,1.397

angle,value (degrees)
O1-C2-C3,122.0
O1-C2-N6,123.8
C3-C2-N6,114.2
C2-C3-C4,111.4
C3-C4-O5,112.0
C2-N6-C7,129.2
N6-C7-C8,123.5
N6-C7-C12,116.7
C8-C7-C12,119.8
C7-C8-C9,119.1
C8-C9-C10,121.4
C9-C10-C11,119.2
C10-C11-C12,120.1
C11-C12-C7,120.4

**O=C(CCc1ccccc1)Nc1cccc(Cl)c1**

bond,length (Å)
O1=C2,1.215
C2-C3,1.514
C3-C4,1.540
C4-C5,1.505
C5:C6,1.395
C6:C7,1.391
C7:C8,1.391
C8:C9,1.392
C9:C10,1.391
C2-N11,1.374
N11-C12,1.405
C12:C13,1.394
C13:C14,1.391
C14:C15,1.389
C15:C16,1.388
C16-Cl17,1.733
C16:C18,1.384
C10:C5,1.396
C18:C12,1.396

angle,value (degrees)
O1-C2-C3,122.2
O1-C2-N11,124.0
C3-C2-N11,113.8
C2-C3-C4,110.2
C3-C4-C5,111.7
C4-C5-C6,120.9
C4-C5-C10,120.4
C6-C5-C10,118.6
C5-C6-C7,120.8
C6-C7-C8,120.1
C7-C8-C9,119.6
C8-C9-C10,120.1
C9-C10-C5,120.8
C2-N11-C12,126.4

**O=C(CCl)Nc1cccc(-c2ccccc2)c1**

bond,length (Å)
O1=C2,1.217
C2-C3,1.523
C3-Cl4,1.783
C2-N5,1.352
N5-C6,1.408
C6:C7,1.396
C7:C8,1.386
C8:C9,1.390
C9:C10,1.396
C10-C11,1.480
C11:C12,1.397
C12:C13,1.389
C13:C14,1.391
C14:C15,1.391
C15:C16,1.389
C10:C17,1.398
C17:C6,1.392
C16:C11,1.397

angle,value (degrees)
O1-C2-C3,117.0
O1-C2-N5,126.3
C3-C2-N5,116.7
C2-C3-Cl4,116.5
C2-N5-C6,128.1
N5-C6-C7,116.8
N5-C6-C17,122.9
C7-C6-C17,120.2
C6-C7-C8,119.7
C7-C8-C9,120.4
C8-C9-C10,120.2
C9-C10-C11,120.7
C9-C10-C17,119.6
C11-C10-C17,119.8